## Reaction enthalpies from bond strengths, calculated (gas phase, 298.15 K, bond dissociation enthalpies in kcal/mol, ±0.5 kcal/mol)

N#CCCc1ccco1 + chlorine (ClCl) → hydrogen chloride (Cl) + N#CC(Cl)Cc1ccco1
Broken: H-C in N#CCCc1ccco1 93.9, Cl-Cl in chlorine (ClCl) 57.8
Formed: H-Cl in hydrogen chloride (Cl) 103.0, C-Cl in N#CC(Cl)Cc1ccco1 72.6
ΔH = 151.7 - 175.6 = -23.9 kcal/mol

N#CCCc1cccs1 + chloromethane (CCl) → CCC#N + 2-chloromethylthiophene (ClCc1cccs1)
Broken: C-C in N#CCCc1cccs1 68.1, C-Cl in chloromethane (CCl) 83.6
Formed: C-C in CCC#N 83.7, C-Cl in 2-chloromethylthiophene (ClCc1cccs1) 68.3
ΔH = 151.7 - 152.0 = -0.3 kcal/mol